Conformers, computed (gas phase, atoms numbered as in the SMILES, hydrogens last, from a machine-learned potential, ±0.004 eV)

CP(C)Sc1onnc1F

conformer,shape,energy above the lowest (eV)
1,C1-P2-S4-C5 50°; P2-S4-C5-O6 89°,0.000
2,C1-P2-S4-C5 -101°; P2-S4-C5-O6 63°,0.053
3,C1-P2-S4-C5 -122°; P2-S4-C5-O6 -88°,0.069

COC(=O)[C@@H]1CC[C@H]([Si](C)(C)C)CC1

conformer,shape,energy above the lowest (eV)
1,C1-O2-C3-O4 0°; O2-C3-C5-C6 -48°; C7-C8-Si9-C10 58°; C3 on C5 axial; Si9 on C8 equatorial,0.000
2,C1-O2-C3-O4 1°; O2-C3-C5-C6 -151°; C7-C8-Si9-C10 64°,0.214

COC(=O)[C@@H]1CC[C@@H]([Si](C)(C)C)CC1

conformer,shape,energy above the lowest (eV)
1,C1-O2-C3-O4 1°; O2-C3-C5-C6 -161°; C7-C8-Si9-C10 63°; C3 on C5 equatorial; Si9 on C8 equatorial,0.000
2,C1-O2-C3-O4 0°; O2-C3-C5-C6 61°; C7-C8-Si9-C10 61°; C3 on C5 equatorial; Si9 on C8 equatorial,0.027
3,C1-O2-C3-O4 0°; O2-C3-C5-C6 47°; C7-C8-Si9-C10 56°; C3 on C5 equatorial; Si9 on C8 equatorial,0.030
4,C1-O2-C3-O4 0°; O2-C3-C5-C6 -40°; C7-C8-Si9-C10 -62°; C3 on C5 axial; Si9 on C8 axial,0.135

COC(=O)Cc1ccc(F)cc1

conformer,shape,energy above the lowest (eV)
1,C1-O2-C3-O4 -2°; O2-C3-C5-C6 -88°; C3-C5-C6-C7 -73°,0.000
2,C1-O2-C3-O4 -2°; O2-C3-C5-C6 -86°; C3-C5-C6-C7 -79°,0.001
3,C1-O2-C3-O4 1°; O2-C3-C5-C6 92°; C3-C5-C6-C7 -104°,0.001
4,C1-O2-C3-O4 1°; O2-C3-C5-C6 -146°; C3-C5-C6-C7 -67°,0.018
5,C1-O2-C3-O4 0°; O2-C3-C5-C6 180°; C3-C5-C6-C7 -89°,0.027